## Computed geometry and vibrations (isolated molecules, Å, at the energy minimum)

### CC(=O)[C@@H]1C[C@@H]1/C=C/C(C)C, C10H16O

Harmonic vibrations (cm^-1): 32, 45, 79, 106, 130, 145, 199, 234, 246, 286, 307, 331, 369, 393, 419, 493, 563, 598, 633, 761, 805, 842, 846, 878, 918, 930, 958, 977, 984, 1008, 1021, 1052, 1079, 1093, 1114, 1129, 1146, 1191, 1198, 1215, 1235, 1292, 1326, 1345, 1373, 1385, 1402, 1410, 1424, 1432, 1473, 1484, 1487, 1495, 1499, 1510, 1519, 1716, 1758, 3004, 3028, 3034, 3041, 3105, 3108, 3110, 3110, 3115, 3117, 3145, 3160, 3164, 3180, 3192, 3245
Zero-point energy: 623 kJ/mol
Entropy at 298.15 K (vibrations below 60 cm^-1 counted as 60): 464.9 J/(mol K)
Rotational constants (GHz): 1.721, 0.556, 0.509

27
C10H16O
C -2.4466 -0.6574 2.5540
C -2.3436 -0.3975 1.0743
O -2.3389 -1.3023 0.2638
C -2.2243 1.0277 0.6721
C -2.4361 1.3986 -0.7676
C -1.0448 1.4394 -0.2263
C -0.0353 0.4553 -0.6564
C 1.2705 0.7314 -0.6931
C 2.3645 -0.2088 -1.1124
C 1.8574 -1.5700 -1.5631
C 3.3772 -0.3605 0.0237
H -3.3483 -0.1877 2.9484
H -2.4732 -1.7256 2.7426
H -1.5963 -0.2058 3.0663
H -2.4914 1.7512 1.4290
H -2.9375 2.3313 -0.9738
H -2.6742 0.5697 -1.4185
H -0.6506 2.4187 0.0118
H -0.4040 -0.5177 -0.9534
H 1.6005 1.7200 -0.3811
H 2.8866 0.2575 -1.9552
H 2.6924 -2.1979 -1.8725
H 1.1677 -1.4853 -2.4019
H 1.3382 -2.0789 -0.7497
H 3.7592 0.6080 0.3465
H 2.9081 -0.8414 0.8830
H 4.2229 -0.9722 -0.2904

### CC(=O)[C@@H]1C[C@@H]1/C=C\C(C)C, C10H16O

Harmonic vibrations (cm^-1): 19, 26, 54, 114, 131, 141, 200, 231, 244, 255, 319, 340, 371, 388, 406, 548, 588, 619, 644, 758, 780, 810, 846, 875, 909, 930, 953, 962, 974, 1009, 1010, 1051, 1078, 1092, 1125, 1129, 1139, 1194, 1198, 1212, 1229, 1292, 1328, 1343, 1368, 1385, 1400, 1417, 1429, 1462, 1473, 1484, 1488, 1494, 1496, 1509, 1517, 1708, 1758, 3027, 3029, 3042, 3051, 3099, 3106, 3111, 3114, 3116, 3127, 3145, 3165, 3175, 3182, 3191, 3245
Zero-point energy: 623 kJ/mol
Entropy at 298.15 K (vibrations below 60 cm^-1 counted as 60): 466.8 J/(mol K)
Rotational constants (GHz): 2.007, 0.516, 0.472

27
C10H16O
C 0.5030 -2.6574 2.7290
C -0.1238 -2.6140 1.3605
O 0.2557 -3.3319 0.4578
C -1.2174 -1.6229 1.1795
C -2.0767 -1.7035 -0.0468
C -1.0910 -0.5831 0.0514
C 0.0927 -0.5604 -0.8277
C 0.7372 0.5374 -1.2389
C 0.4353 1.9667 -0.8973
C -0.0965 2.7048 -2.1252
C 1.6924 2.6540 -0.3676
H 0.8818 -1.6686 2.9894
H 1.3096 -3.3831 2.7457
H -0.2505 -2.9210 3.4720
H -1.6613 -1.2475 2.0906
H -3.1262 -1.4772 0.0602
H -1.8241 -2.5059 -0.7249
H -1.5015 0.3782 0.3227
H 0.4443 -1.5263 -1.1664
H 1.5787 0.3985 -1.9122
H -0.3270 2.0033 -0.1171
H 0.6364 2.6725 -2.9331
H -1.0169 2.2502 -2.4893
H -0.2942 3.7516 -1.8926
H 1.4900 3.6962 -0.1205
H 2.4800 2.6352 -1.1228
H 2.0700 2.1545 0.5236

### CC(=O)[C@@H]1C[C@@H]1/C=C/C1CCC1, C11H16O

Harmonic vibrations (cm^-1): 30, 50, 72, 85, 115, 133, 163, 218, 236, 304, 327, 367, 387, 470, 500, 598, 631, 640, 760, 782, 788, 826, 848, 878, 913, 918, 938, 952, 960, 991, 1002, 1014, 1040, 1051, 1079, 1096, 1114, 1129, 1158, 1197, 1203, 1210, 1227, 1250, 1256, 1258, 1265, 1284, 1291, 1326, 1354, 1385, 1425, 1436, 1473, 1482, 1484, 1487, 1491, 1517, 1716, 1758, 3041, 3052, 3053, 3061, 3068, 3110, 3110, 3114, 3118, 3132, 3145, 3160, 3165, 3173, 3180, 3245
Zero-point energy: 642 kJ/mol
Entropy at 298.15 K (vibrations below 60 cm^-1 counted as 60): 470.3 J/(mol K)
Rotational constants (GHz): 1.940, 0.378, 0.347

28
C11H16O
C -3.1920 2.2290 -1.3787
C -2.4620 0.9526 -1.7034
O -2.8878 -0.1337 -1.3658
C -1.1848 1.1074 -2.4470
C -0.5830 -0.0958 -3.1147
C 0.0832 0.4385 -1.8892
C 0.0591 -0.3123 -0.6222
C 1.0459 -0.2575 0.2767
C 1.0629 -1.0077 1.5576
C 1.3177 -0.2292 2.8746
C 2.1333 -1.4367 3.3821
C 2.3053 -1.8665 1.9101
H -2.5301 2.9062 -0.8382
H -3.4815 2.7300 -2.3036
H -4.0743 2.0132 -0.7851
H -1.0239 2.0742 -2.9019
H -1.1466 -1.0099 -2.9953
H -0.1013 0.0512 -4.0688
H 0.9780 1.0253 -2.0488
H -0.8068 -0.9367 -0.4365
H 1.9098 0.3745 0.0792
H 0.1573 -1.6095 1.6533
H 0.4510 0.0954 3.4462
H 1.9640 0.6289 2.6859
H 1.5004 -2.1376 3.9243
H 3.0287 -1.2406 3.9666
H 2.2737 -2.9264 1.6673
H 3.2036 -1.4263 1.4754